Isomers, computed (gas phase, 298.15 K)

**C14H24S2 (±3 kJ/mol)**

{"isomer": "C1C[C@@H]2CCSCC[C@H]2[C@H]2CCSC[C@@H]2C1", "enthalpy_above_the_lowest_of_these_kj_per_mol": 55}
{"isomer": "C1CS[C@@H]2[C@H](C1)CCC[C@H]1CCSCC[C@H]12", "enthalpy_above_the_lowest_of_these_kj_per_mol": 46}
{"isomer": "C1CC[C@@H]2CCC[C@@H]3CCCS[C@H]3[C@@H]2SC1", "enthalpy_above_the_lowest_of_these_kj_per_mol": 42}
{"isomer": "C1CC[C@@H]2CCSC[C@@]23CCCC[C@H]3SC1", "enthalpy_above_the_lowest_of_these_kj_per_mol": 34}
{"isomer": "C1CSC[C@@H](C[C@@H]2CC[C@@H]3SCCC[C@H]23)C1", "enthalpy_above_the_lowest_of_these_kj_per_mol": 16}
{"isomer": "CC(C)[C@@H]1CC[C@@H]2CSCC[C@@]23CCS[C@@H]13", "enthalpy_above_the_lowest_of_these_kj_per_mol": 0}

**C20H21NO (±4 kJ/mol)**

{"isomer": "Cc1c(COc2ccccc2C(C)C)cnc2ccccc12", "enthalpy_above_the_lowest_of_these_kj_per_mol": 100}
{"isomer": "CC(C)(C)c1cc2ccccc2c(COc2ccccc2)n1", "enthalpy_above_the_lowest_of_these_kj_per_mol": 89}
{"isomer": "O=C(N[C@@H]1CCCc2ccc3c(c21)CCC3)c1ccccc1", "enthalpy_above_the_lowest_of_these_kj_per_mol": 0}

**C3H8OSSi (±0.7 kJ/mol)**

{"isomer": "C[S@@](=O)/C=C\\[SiH3]", "enthalpy_above_the_lowest_of_these_kj_per_mol": 3}
{"isomer": "C[S@@](=O)/C=C/[SiH3]", "enthalpy_above_the_lowest_of_these_kj_per_mol": 0}

**C12H16N2O2 (±1.1 kJ/mol)**

{"isomer": "CC(C)(C/C=N\\O)c1ccccc1/C=N\\O", "enthalpy_above_the_lowest_of_these_kj_per_mol": 5}
{"isomer": "CC(C)(C/C=N/O)c1ccccc1/C=N\\O", "enthalpy_above_the_lowest_of_these_kj_per_mol": 4}
{"isomer": "CC(C)(C/C=N\\O)c1ccccc1/C=N/O", "enthalpy_above_the_lowest_of_these_kj_per_mol": 1}
{"isomer": "CC(C)(C/C=N/O)c1ccccc1/C=N/O", "enthalpy_above_the_lowest_of_these_kj_per_mol": 0}

**C10H8O2S (±2 kJ/mol)**

{"isomer": "C#C/C=C/C(=O)OCc1cccs1", "enthalpy_above_the_lowest_of_these_kj_per_mol": 200}
{"isomer": "C=C/C=C(/C(=O)C=O)c1cccs1", "enthalpy_above_the_lowest_of_these_kj_per_mol": 157}
{"isomer": "C#CCOC(=O)c1cccc(S)c1", "enthalpy_above_the_lowest_of_these_kj_per_mol": 139}
{"isomer": "C#Cc1cccc(C(=O)OCS)c1", "enthalpy_above_the_lowest_of_these_kj_per_mol": 117}
{"isomer": "CSc1ccc2cc(C=O)oc2c1", "enthalpy_above_the_lowest_of_these_kj_per_mol": 35}
{"isomer": "CC(=O)c1cc2ccc(S)cc2o1", "enthalpy_above_the_lowest_of_these_kj_per_mol": 0}

**C10H18N2O2 (±1 kJ/mol)**

{"isomer": "C(C[C@@H]1CN1)C[C@@]12CCN[C@@H]1OCO2", "enthalpy_above_the_lowest_of_these_kj_per_mol": 2}
{"isomer": "C(C[C@@H]1CN1)C[C@]12CCN[C@H]1OCO2", "enthalpy_above_the_lowest_of_these_kj_per_mol": 0}

**C11H16BN5O2S2 (±1.3 kJ/mol)**

{"isomer": "C[C@@H]([C@H]1[C@@H](S)NC[C@H]1Sc1cnncn1)[C@@H](C#N)B(O)O", "enthalpy_above_the_lowest_of_these_kj_per_mol": 28}
{"isomer": "C[C@@H]([C@@H]1[C@@H](Sc2cnncn2)CN[C@@H]1S)[C@H](C#N)B(O)O", "enthalpy_above_the_lowest_of_these_kj_per_mol": 8}
{"isomer": "C[C@@H]([C@@H]1[C@H](S)NC[C@H]1Sc1cnncn1)[C@@H](C#N)B(O)O", "enthalpy_above_the_lowest_of_these_kj_per_mol": 2}
{"isomer": "C[C@@H]([C@@H]1[C@@H](S)NC[C@H]1Sc1cnncn1)[C@H](C#N)B(O)O", "enthalpy_above_the_lowest_of_these_kj_per_mol": 0}

**C11H15ClFN3O (±1.1 kJ/mol)**

{"isomer": "O[C@@H](Cl)[C@@H](F)[C@H]1CCCc2nncnc2CC1", "enthalpy_above_the_lowest_of_these_kj_per_mol": 6}
{"isomer": "O[C@@H](Cl)[C@H](F)[C@H]1CCCc2nncnc2CC1", "enthalpy_above_the_lowest_of_these_kj_per_mol": 2}
{"isomer": "O[C@@H](Cl)[C@H](F)[C@@H]1CCCc2nncnc2CC1", "enthalpy_above_the_lowest_of_these_kj_per_mol": 2}
{"isomer": "O[C@@H](Cl)[C@@H](F)[C@@H]1CCCc2nncnc2CC1", "enthalpy_above_the_lowest_of_these_kj_per_mol": 0}